Enthalpies of isomers of C9H11BrN4OS2, computed (isolated molecules, 298.15 K, from a machine-learned potential, ±0.012 eV)

isomer,enthalpy above the lowest of these (eV)
CC(=O)N[C@@H]1SCC[C@@H]1/C=N/c1nsc(Br)n1,0.000
CC(=O)N[C@@H]1SCC[C@H]1/C=N/c1nsc(Br)n1,0.025
CC(=O)N[C@@H]1SCC[C@H]1/C=N\c1nsc(Br)n1,0.154
CC(=O)N[C@@H]1SCC[C@@H]1/C=N\c1nsc(Br)n1,0.161